## Bond lengths and angles of FC(F)(F)c1ccncc1C1CC1 (computed, gas phase, atoms numbered as in the SMILES, hydrogens last)

| bond | length (Å) |
| --- | --- |
| F1-C2 | 1.338 |
| C2-F3 | 1.336 |
| C2-F4 | 1.338 |
| C2-C5 | 1.506 |
| C5:C6 | 1.386 |
| C6:C7 | 1.390 |
| C7:N8 | 1.331 |
| N8:C9 | 1.335 |
| C9:C10 | 1.395 |
| C10-C11 | 1.488 |
| C11-C12 | 1.506 |
| C12-C13 | 1.501 |
| C10:C5 | 1.400 |
| C13-C11 | 1.503 |
| C6-H14 | 1.079 |
| C7-H15 | 1.082 |
| C9-H16 | 1.082 |
| C11-H17 | 1.081 |
| C12-H18 | 1.079 |
| C12-H19 | 1.079 |
| C13-H20 | 1.079 |
| C13-H21 | 1.079 |

| angle | value (degrees) |
| --- | --- |
| F1-C2-F3 | 106.9 |
| F1-C2-F4 | 107.2 |
| F1-C2-C5 | 112.1 |
| F3-C2-F4 | 106.9 |
| F3-C2-C5 | 111.7 |
| F4-C2-C5 | 111.6 |
| C2-C5-C6 | 119.2 |
| C2-C5-C10 | 121.2 |
| C6-C5-C10 | 119.6 |
| C5-C6-C7 | 118.7 |
| C6-C7-N8 | 123.3 |
| C7-N8-C9 | 117.1 |
| N8-C9-C10 | 125.2 |
| C9-C10-C11 | 120.6 |